Conformers of CO[C@@H]1C(=O)NC(=O)[C@H]1CO, calculated (gas phase, atoms numbered as in the SMILES, hydrogens last, machine-learned potential, ±0.4 kJ/mol)

conformer,shape,relative energy (kJ/mol)
1,C1-O2-C3-C4 -79°; C7-C9-C10-O11 66°; C9-C10-O11-H20 -161°,0.00
2,C1-O2-C3-C4 -171°; C7-C9-C10-O11 -67°; C9-C10-O11-H20 52°; hydrogen bond O11-H···O8 2.10 Å,5.65
3,C1-O2-C3-C4 -81°; C7-C9-C10-O11 173°; C9-C10-O11-H20 61°,6.36
4,C1-O2-C3-C4 50°; C7-C9-C10-O11 64°; C9-C10-O11-H20 -168°,8.90